# Conformers (computed, isolated molecules, atoms numbered as in the SMILES, hydrogens last, from a machine-learned potential, ±0.4 kJ/mol)

## CSc1coc(-c2ccccc2)n1

conformer: shape, energy above the lowest (kJ/mol)
1: C1-S2-C3-C4 130°; O5-C6-C7-C8 0°, 0.00
2: C1-S2-C3-C4 0°; O5-C6-C7-C8 -1°, 2.24
3: C1-S2-C3-C4 -57°; O5-C6-C7-C8 1°, 10.46

## CN(COC(F)(F)F)[C@@H]1Cc2cncnc2[C@H](S)[C@@H](C(N)=O)N1

1: C1-N2-C3-O4 -63°; N2-C3-O4-C5 -170°; C3-O4-C5-F6 -56°; C1-N2-C9-C10 -70°; C16-C17-S18-H35 168°, 0.00
2: C1-N2-C3-O4 70°; N2-C3-O4-C5 172°; C3-O4-C5-F6 -63°; C1-N2-C9-C10 -166°; C16-C17-S18-H35 168°, 5.42
3: C1-N2-C3-O4 68°; N2-C3-O4-C5 -178°; C3-O4-C5-F6 -59°; C1-N2-C9-C10 73°; C16-C17-S18-H35 54°; hydrogen bond N23-H···O4 2.25 Å, 7.10
4: C1-N2-C3-O4 65°; N2-C3-O4-C5 155°; C3-O4-C5-F6 176°; C1-N2-C9-C10 176°; C16-C17-S18-H35 168°, 10.14
5: C1-N2-C3-O4 -68°; N2-C3-O4-C5 -180°; C3-O4-C5-F6 -59°; C1-N2-C9-C10 57°; C16-C17-S18-H35 53°, 13.14

## CN(COC(F)(F)F)[C@@H]1Cc2cncnc2[C@H](S)[C@H](C(N)=O)N1

1: C1-N2-C3-O4 61°; N2-C3-O4-C5 156°; C3-O4-C5-F6 -63°; C1-N2-C9-C10 -76°; C16-C17-S18-H35 -102°; hydrogen bond N23-H···O22 2.20 Å, 0.00
2: C1-N2-C3-O4 63°; N2-C3-O4-C5 -130°; C3-O4-C5-F6 62°; C1-N2-C9-C10 -77°; C16-C17-S18-H35 -103°; hydrogen bond N23-H···O22 2.21 Å, 1.39
3: C1-N2-C3-O4 70°; N2-C3-O4-C5 172°; C3-O4-C5-F6 -63°; C1-N2-C9-C10 -165°; C16-C17-S18-H35 -44°, 3.02
4: C1-N2-C3-O4 -161°; N2-C3-O4-C5 -135°; C3-O4-C5-F6 62°; C1-N2-C9-C10 66°; C16-C17-S18-H35 158°, 3.73
5: C1-N2-C3-O4 -77°; N2-C3-O4-C5 152°; C3-O4-C5-F6 174°; C1-N2-C9-C10 60°; C16-C17-S18-H35 87°, 10.80

## C[C@@H](Oc1nnnn1C)C(C)(C)C

1: C1-C2-O3-C4 -80°; C2-O3-C4-N5 -2°; C1-C2-C10-C11 60°, 0.00
2: C1-C2-O3-C4 -82°; C2-O3-C4-N5 -2°; C1-C2-C10-C11 -60°, 0.02
3: C1-C2-O3-C4 -81°; C2-O3-C4-N5 -1°; C1-C2-C10-C11 179°, 0.10
4: C1-C2-O3-C4 -81°; C2-O3-C4-N5 -2°; C1-C2-C10-C11 179°, 0.13
5: C1-C2-O3-C4 -127°; C2-O3-C4-N5 1°; C1-C2-C10-C11 65°, 2.58

## COC(=O)c1nc(C(F)(F)C#N)oc1OC(F)(F)F

1: C1-O2-C3-O4 0°; O2-C3-C5-N6 0°; N6-C7-C8-F9 121°; O13-C14-O15-C16 -88°; C14-O15-C16-F17 -57°, 0.00
2: C1-O2-C3-O4 0°; O2-C3-C5-N6 -1°; N6-C7-C8-F9 -5°; O13-C14-O15-C16 89°; C14-O15-C16-F17 177°, 3.55
3: C1-O2-C3-O4 -1°; O2-C3-C5-N6 178°; N6-C7-C8-F9 -6°; O13-C14-O15-C16 86°; C14-O15-C16-F17 58°, 5.19
4: C1-O2-C3-O4 0°; O2-C3-C5-N6 178°; N6-C7-C8-F9 123°; O13-C14-O15-C16 86°; C14-O15-C16-F17 59°, 5.30
5: C1-O2-C3-O4 0°; O2-C3-C5-N6 179°; N6-C7-C8-F9 170°; O13-C14-O15-C16 85°; C14-O15-C16-F17 176°, 7.81

## CC(=O)Oc1c[nH]c(C=O)n1

1: C1-C2-O4-C5 -179°; C2-O4-C5-C6 1°; N7-C8-C9-O10 0°, 0.00
2: C1-C2-O4-C5 -175°; C2-O4-C5-C6 -96°; N7-C8-C9-O10 0°, 7.01
3: C1-C2-O4-C5 6°; C2-O4-C5-C6 -121°; N7-C8-C9-O10 0°, 19.82
4: C1-C2-O4-C5 179°; C2-O4-C5-C6 -1°; N7-C8-C9-O10 -180°, 25.95